## Electron affinities of radicals, calculated (gas phase, 298.15 K, ±0.02 eV)

radical,anion,electron affinity (eV)
C=CC1=C[N]C(S)=N1,C=Cc1c[n-]c(S)n1,2.584
C=Cc1c[nH]c([S])n1,C=Cc1c[nH]c([S-])n1,2.485